Computed reaction enthalpies from bond strengths (isolated molecules, 298.15 K, bond dissociation enthalpies in kJ/mol, machine-learned potential, ±3 kJ/mol):

O=[N+]([O-])c1ccc(C(Br)Cc2cccs2)cc1 + hydrogen, [H][H] -> nitrobenzene, O=[N+]([O-])c1ccccc1 + BrCCc1cccs1; broken C-C in O=[N+]([O-])c1ccc(C(Br)Cc2cccs2)cc1 433.6, H-H in hydrogen, [H][H] 435.4; formed C-H in nitrobenzene, O=[N+]([O-])c1ccccc1 474.3, C-H in BrCCc1cccs1 416.6; ΔH 869.0 - 890.9 = -21.9 kJ/mol